Computed bond dissociation enthalpies (isolated molecules, 298.15 K, some bonds left out, machine-learned potential, ±2 kJ/mol):

CN(C)c1cscc1Cl:

bond: radicals formed, bond dissociation enthalpy (kJ/mol)
C-N: [CH3] + C[N]c1cscc1Cl, 288
C-N: C[N]C + Clc1[c]csc1, 409
C-Cl: CN(C)c1[c]csc1 + [Cl], 403
C-H: [CH2]N(C)c1cscc1Cl + [H], 387
C-H: CN(C)c1[c]scc1Cl + [H], 493
C-H: CN(C)c1cs[c]c1Cl + [H], 498

CC(=O)C1CC(N)CCC1=O:

C-C: [CH3] + NC1CCC(=O)C([C]=O)C1, 358
C-C: C[C]=O + NC1C[CH]C(=O)CC1, 311
C-N: CC(=O)C1C[CH]CCC1=O + [NH2], 365
C-H: [CH2]C(=O)C1CC(N)CCC1=O + [H], 403
C-H: CC(=O)[C]1CC(N)CCC1=O + [H], 368
C-H: CC(=O)C1[CH]C(N)CCC1=O + [H], 417
C-H: CC(=O)C1C[C](N)CCC1=O + [H], 385
N-H: CC(=O)C1CC([NH])CCC1=O + [H], 428
C-H: CC(=O)C1CC(N)[CH]CC1=O + [H], 418
C-H: CC(=O)C1CC(N)C[CH]C1=O + [H], 378

CCN(O)C1CCCC(B(O)O)C1(Br)C(C)(C)C:

C-C: [CH3] + [CH2]N(O)C1CCCC(B(O)O)C1(Br)C(C)(C)C, 356
C-N: [CH2]C + CC(C)(C)C1(Br)C([N]O)CCCC1B(O)O, 272
N-O: CC[N]C1CCCC(B(O)O)C1(Br)C(C)(C)C + [OH], 237
B-O: CCN(O)C1CCCC([B]O)C1(Br)C(C)(C)C + [OH], 619
C-Br: CCN(O)C1CCCC(B(O)O)[C]1C(C)(C)C + [Br], 272
C-C: CCN(O)C1CCCC(B(O)O)[C]1Br + C[C](C)C, 318
C-H: [CH2]CN(O)C1CCCC(B(O)O)C1(Br)C(C)(C)C + [H], 427
C-H: C[CH]N(O)C1CCCC(B(O)O)C1(Br)C(C)(C)C + [H], 394
O-H: CCN([O])C1CCCC(B(O)O)C1(Br)C(C)(C)C + [H], 295
C-H: CCN(O)C1[CH]CCC(B(O)O)C1(Br)C(C)(C)C + [H], 416
C-H: CCN(O)C1C[CH]CC(B(O)O)C1(Br)C(C)(C)C + [H], 409
C-H: CCN(O)C1CC[CH]C(B(O)O)C1(Br)C(C)(C)C + [H], 403
O-H: CCN(O)C1CCCC(B([O])O)C1(Br)C(C)(C)C + [H], 471
C-H: [CH2]C(C)(C)C1(Br)C(B(O)O)CCCC1N(O)CC + [H], 420

O=[N+]([O-])c1ccc(BCB(O)O)cc1:

C-B: O=[N+]([O-])c1cc[c]cc1 + [BH]CB(O)O, 498
C-B: [BH]c1ccc([N+](=O)[O-])cc1 + [CH2]B(O)O, 437
C-B: [CH2]Bc1ccc([N+](=O)[O-])cc1 + O[B]O, 417
B-O: O=[N+]([O-])c1ccc(BC[B]O)cc1 + [OH], 622
C-H: O=[N+]([O-])c1[c]cc(BCB(O)O)cc1 + [H], 482
C-H: O=[N+]([O-])c1c[c]c(BCB(O)O)cc1 + [H], 472
B-H: O=[N+]([O-])c1ccc([B]CB(O)O)cc1 + [H], 433
C-H: O=[N+]([O-])c1ccc(B[CH]B(O)O)cc1 + [H], 394
O-H: [O]B(O)CBc1ccc([N+](=O)[O-])cc1 + [H], 478
C-N: O=[N+][O-] + OB(O)CBc1cc[c]cc1, 304